Bond dissociation enthalpy by substituent, computed (gas phase, 298.15 K, ±2 kJ/mol):

substituent	molecule	product	bond dissociation enthalpy (kJ/mol)
tert-butyl	C#Cc1cnccc1C(C)(C)C	C#Cc1cnc[c]c1C(C)(C)C + [H]	467.0
isopropyl	C#Cc1cnccc1C(C)C	C#Cc1cnc[c]c1C(C)C + [H]	471.1
cyclopropyl	C#Cc1cnccc1C1CC1	C#Cc1cnc[c]c1C1CC1 + [H]	471.4
vinyl	C#Cc1cnccc1C=C	C#Cc1cnc[c]c1C=C + [H]	471.7
methoxy	C#Cc1cnccc1OC	C#Cc1cnc[c]c1OC + [H]	473.8
H	C#Cc1cccnc1	C#Cc1c[c]cnc1 + [H]	474.0
acetyl	C#Cc1cnccc1C(C)=O	C#Cc1cnc[c]c1C(C)=O + [H]	474.9
benzyl	C#Cc1cnccc1Cc1ccccc1	C#Cc1cnc[c]c1Cc1ccccc1 + [H]	475.3
methylthio	C#Cc1cnccc1SC	C#Cc1cnc[c]c1SC + [H]	476.9
acetamido	C#Cc1cnccc1NC(C)=O	C#Cc1cnc[c]c1NC(C)=O + [H]	477.3
hydroxymethyl	C#Cc1cnccc1CO	C#Cc1cnc[c]c1CO + [H]	477.4
carboxy	C#Cc1cnccc1C(=O)O	C#Cc1cnc[c]c1C(=O)O + [H]	477.8
bromo	C#Cc1cnccc1Br	C#Cc1cnc[c]c1Br + [H]	478.9
trifluoromethyl	C#Cc1cnccc1C(F)(F)F	C#Cc1cnc[c]c1C(F)(F)F + [H]	480.2
chloro	C#Cc1cnccc1Cl	C#Cc1cnc[c]c1Cl + [H]	481.0
cyano	C#Cc1cnccc1C#N	C#Cc1cnc[c]c1C#N + [H]	481.4
hydroxy	C#Cc1cnccc1O	C#Cc1cnc[c]c1O + [H]	483.5
methylsulfonyl	C#Cc1cnccc1S(C)(=O)=O	C#Cc1cnc[c]c1S(C)(=O)=O + [H]	484.4
fluoro	C#Cc1cnccc1F	C#Cc1cnc[c]c1F + [H]	484.7
carbamoyl	C#Cc1cnccc1C(N)=O	C#Cc1cnc[c]c1C(N)=O + [H]	484.8

substituent	molecule	product	bond dissociation enthalpy (kJ/mol)
formyl	NCCC(O)(O)C=O	NC[CH]C(O)(O)C=O + [H]	423.8
isopropyl	CC(C)C(O)(O)CCN	CC(C)C(O)(O)[CH]CN + [H]	424.6
H	NCCC(O)O	NC[CH]C(O)O + [H]	425.8
carboxymethyl	NCCC(O)(O)CC(=O)O	NC[CH]C(O)(O)CC(=O)O + [H]	428.8
ethynyl	C#CC(O)(O)CCN	C#CC(O)(O)[CH]CN + [H]	429.9
trifluoromethoxy	NCCC(O)(O)OC(F)(F)F	NC[CH]C(O)(O)OC(F)(F)F + [H]	431.6

substituent	molecule	product	bond dissociation enthalpy (kJ/mol)
cyclopropyl	CC(C)(C)CNC(=O)c1cccc(C2CC2)c1	CC(C)(C)C[NH] + O=[C]c1cccc(C2CC2)c1	401.7
ethyl	CCc1cccc(C(=O)NCC(C)(C)C)c1	CCc1cccc([C]=O)c1 + CC(C)(C)C[NH]	402.3
tert-butyl	CC(C)(C)CNC(=O)c1cccc(C(C)(C)C)c1	CC(C)(C)C[NH] + CC(C)(C)c1cccc([C]=O)c1	402.6
dimethylamino	CN(C)c1cccc(C(=O)NCC(C)(C)C)c1	CN(C)c1cccc([C]=O)c1 + CC(C)(C)C[NH]	403.2
aminomethyl	CC(C)(C)CNC(=O)c1cccc(CN)c1	CC(C)(C)C[NH] + NCc1cccc([C]=O)c1	403.2
vinyl	C=Cc1cccc(C(=O)NCC(C)(C)C)c1	C=Cc1cccc([C]=O)c1 + CC(C)(C)C[NH]	403.3
amino	CC(C)(C)CNC(=O)c1cccc(N)c1	CC(C)(C)C[NH] + Nc1cccc([C]=O)c1	403.4
methoxy	COc1cccc(C(=O)NCC(C)(C)C)c1	COc1cccc([C]=O)c1 + CC(C)(C)C[NH]	403.7
hydroxymethyl	CC(C)(C)CNC(=O)c1cccc(CO)c1	CC(C)(C)C[NH] + O=[C]c1cccc(CO)c1	403.8
hydroxy	CC(C)(C)CNC(=O)c1cccc(O)c1	CC(C)(C)C[NH] + O=[C]c1cccc(O)c1	404.9
fluoro	CC(C)(C)CNC(=O)c1cccc(F)c1	CC(C)(C)C[NH] + O=[C]c1cccc(F)c1	405.1
ethynyl	C#Cc1cccc(C(=O)NCC(C)(C)C)c1	C#Cc1cccc([C]=O)c1 + CC(C)(C)C[NH]	405.1
chloro	CC(C)(C)CNC(=O)c1cccc(Cl)c1	CC(C)(C)C[NH] + O=[C]c1cccc(Cl)c1	405.5
methoxycarbonyl	COC(=O)c1cccc(C(=O)NCC(C)(C)C)c1	COC(=O)c1cccc([C]=O)c1 + CC(C)(C)C[NH]	406.7
carbamoyl	CC(C)(C)CNC(=O)c1cccc(C(N)=O)c1	CC(C)(C)C[NH] + NC(=O)c1cccc([C]=O)c1	406.7
acetamido	CC(=O)Nc1cccc(C(=O)NCC(C)(C)C)c1	CC(=O)Nc1cccc([C]=O)c1 + CC(C)(C)C[NH]	406.8
acetoxy	CC(=O)Oc1cccc(C(=O)NCC(C)(C)C)c1	CC(=O)Oc1cccc([C]=O)c1 + CC(C)(C)C[NH]	407.0
trifluoromethyl	CC(C)(C)CNC(=O)c1cccc(C(F)(F)F)c1	CC(C)(C)C[NH] + O=[C]c1cccc(C(F)(F)F)c1	407.2
nitro	CC(C)(C)CNC(=O)c1cccc([N+](=O)[O-])c1	CC(C)(C)C[NH] + O=[C]c1cccc([N+](=O)[O-])c1	410.5
methylsulfonyl	CC(C)(C)CNC(=O)c1cccc(S(C)(=O)=O)c1	CC(C)(C)C[NH] + CS(=O)(=O)c1cccc([C]=O)c1	411.0